**Bond lengths and angles, calculated (isolated molecules, atoms numbered as in the SMILES, hydrogens last)**

CCC[C@@H](N=O)C(C)C

{"bond": "C1-C2", "length_angstrom": 1.521}
{"bond": "C2-C3", "length_angstrom": 1.524}
{"bond": "C3-C4", "length_angstrom": 1.525}
{"bond": "C4-N5", "length_angstrom": 1.486}
{"bond": "N5=O6", "length_angstrom": 1.209}
{"bond": "C4-C7", "length_angstrom": 1.533}
{"bond": "C7-C8", "length_angstrom": 1.526}
{"bond": "C7-C9", "length_angstrom": 1.524}

{"angle": "C1-C2-C3", "value_degrees": 111.9}
{"angle": "C2-C3-C4", "value_degrees": 113.4}
{"angle": "C3-C4-N5", "value_degrees": 106.2}
{"angle": "C3-C4-C7", "value_degrees": 114.3}
{"angle": "N5-C4-C7", "value_degrees": 106.8}
{"angle": "C4-N5-O6", "value_degrees": 114.2}
{"angle": "C4-C7-C8", "value_degrees": 110.5}
{"angle": "C4-C7-C9", "value_degrees": 111.3}
{"angle": "C8-C7-C9", "value_degrees": 110.0}

COC/C=N/C(=O)CC#N

{"bond": "C1-O2", "length_angstrom": 1.419}
{"bond": "O2-C3", "length_angstrom": 1.404}
{"bond": "C3-C4", "length_angstrom": 1.500}
{"bond": "C4=N5", "length_angstrom": 1.270}
{"bond": "N5-C6", "length_angstrom": 1.399}
{"bond": "C6=O7", "length_angstrom": 1.203}
{"bond": "C6-C8", "length_angstrom": 1.527}
{"bond": "C8-C9", "length_angstrom": 1.460}
{"bond": "C9#N10", "length_angstrom": 1.156}

{"angle": "C1-O2-C3", "value_degrees": 111.8}
{"angle": "O2-C3-C4", "value_degrees": 111.4}
{"angle": "C3-C4-N5", "value_degrees": 121.8}
{"angle": "C4-N5-C6", "value_degrees": 119.0}
{"angle": "N5-C6-O7", "value_degrees": 124.6}
{"angle": "N5-C6-C8", "value_degrees": 113.2}
{"angle": "O7-C6-C8", "value_degrees": 122.0}
{"angle": "C6-C8-C9", "value_degrees": 111.9}
{"angle": "C8-C9-N10", "value_degrees": 177.7}

COC/C=N\C(=O)CC#N

{"bond": "C1-O2", "length_angstrom": 1.422}
{"bond": "O2-C3", "length_angstrom": 1.400}
{"bond": "C3-C4", "length_angstrom": 1.506}
{"bond": "C4=N5", "length_angstrom": 1.265}
{"bond": "N5-C6", "length_angstrom": 1.393}
{"bond": "C6=O7", "length_angstrom": 1.206}
{"bond": "C6-C8", "length_angstrom": 1.530}
{"bond": "C8-C9", "length_angstrom": 1.458}
{"bond": "C9#N10", "length_angstrom": 1.156}

{"angle": "C1-O2-C3", "value_degrees": 112.6}
{"angle": "O2-C3-C4", "value_degrees": 112.9}
{"angle": "C3-C4-N5", "value_degrees": 126.5}
{"angle": "C4-N5-C6", "value_degrees": 124.8}
{"angle": "N5-C6-O7", "value_degrees": 123.5}
{"angle": "N5-C6-C8", "value_degrees": 115.0}
{"angle": "O7-C6-C8", "value_degrees": 120.6}
{"angle": "C6-C8-C9", "value_degrees": 114.1}
{"angle": "C8-C9-N10", "value_degrees": 178.0}